Conformers (calculated, gas phase, atoms numbered as in the SMILES, hydrogens last, ±0.4 kJ/mol)

CC(=O)O[C@H](Cc1cccs1)C1CCC1

conformer	shape	ΔE (kJ/mol)
1	C1-C2-O4-C5 179°; C2-O4-C5-C6 -83°; O4-C5-C6-C7 174°; C5-C6-C7-C8 -73°; O4-C5-C12-C13 -53°	0.00
2	C1-C2-O4-C5 -180°; C2-O4-C5-C6 -79°; O4-C5-C6-C7 -62°; C5-C6-C7-C8 79°; O4-C5-C12-C13 -68°	0.95
3	C1-C2-O4-C5 175°; C2-O4-C5-C6 -129°; O4-C5-C6-C7 62°; C5-C6-C7-C8 -92°; O4-C5-C12-C13 54°	2.88
4	C1-C2-O4-C5 179°; C2-O4-C5-C6 -79°; O4-C5-C6-C7 -63°; C5-C6-C7-C8 -98°; O4-C5-C12-C13 -69°	3.35
5	C1-C2-O4-C5 -180°; C2-O4-C5-C6 -80°; O4-C5-C6-C7 -66°; C5-C6-C7-C8 70°; O4-C5-C12-C13 45°	3.67

CC(=O)O[C@H](Cc1cccs1)[S@](C)=O

conformer	shape	ΔE (kJ/mol)
1	C1-C2-O4-C5 -179°; C2-O4-C5-C6 -166°; O4-C5-C6-C7 166°; C5-C6-C7-C8 102°; O4-C5-S12-C13 -143°	0.00
2	C1-C2-O4-C5 176°; C2-O4-C5-C6 -79°; O4-C5-C6-C7 -56°; C5-C6-C7-C8 -92°; O4-C5-S12-C13 -74°	4.28
3	C1-C2-O4-C5 173°; C2-O4-C5-C6 -124°; O4-C5-C6-C7 64°; C5-C6-C7-C8 -95°; O4-C5-S12-C13 -71°	5.06
4	C1-C2-O4-C5 176°; C2-O4-C5-C6 -131°; O4-C5-C6-C7 -61°; C5-C6-C7-C8 -97°; O4-C5-S12-C13 -77°	5.48
5	C1-C2-O4-C5 179°; C2-O4-C5-C6 -163°; O4-C5-C6-C7 66°; C5-C6-C7-C8 -94°; O4-C5-S12-C13 -146°	5.64

CC(=O)O[C@H](Cc1ccncc1)C(F)(F)F

conformer	shape	ΔE (kJ/mol)
1	C1-C2-O4-C5 176°; C2-O4-C5-C6 -118°; O4-C5-C6-C7 61°; C5-C6-C7-C8 80°; O4-C5-C13-F14 -59°	0.00
2	C1-C2-O4-C5 -179°; C2-O4-C5-C6 -85°; O4-C5-C6-C7 160°; C5-C6-C7-C8 112°; O4-C5-C13-F14 -60°	4.26
3	C1-C2-O4-C5 180°; C2-O4-C5-C6 -78°; O4-C5-C6-C7 -42°; C5-C6-C7-C8 -93°; O4-C5-C13-F14 179°	6.67
4	C1-C2-O4-C5 180°; C2-O4-C5-C6 -82°; O4-C5-C6-C7 -50°; C5-C6-C7-C8 87°; O4-C5-C13-F14 176°	6.80